Calculated isomers of C10H15N3O4 (gas phase, 298.15 K, ±0.012 eV)

isomer: ΔH relative to the lowest isomer listed (eV)
- CC(=O)N[C@]1(Cc2conn2)C[C@H](CO)CO1: 0.000
- CC(=O)N[C@]1(Cc2conn2)C[C@@H](CO)CO1: 0.047